Computed conformers (isolated molecules, atoms numbered as in the SMILES, hydrogens last, from a machine-learned potential, ±0.1 kcal/mol):

**N[C@@H]1CCCC[C@@H]([N+](=O)[O-])[C@@H](C(F)F)[C@@H]1[N+](=O)[O-]**

{"conformer": "1", "shape": "H19-N1-C2-C3 -56°; C6-C7-N8-O9 -163°; C7-C11-C12-F13 75°; C11-C15-N16-O17 132°", "delta_e_kcal_per_mol": 0.00}
{"conformer": "2", "shape": "H19-N1-C2-C3 -55°; C6-C7-N8-O9 178°; C7-C11-C12-F13 -46°; C11-C15-N16-O17 -66°", "delta_e_kcal_per_mol": 0.51}
{"conformer": "3", "shape": "H19-N1-C2-C3 -52°; C6-C7-N8-O9 154°; C7-C11-C12-F13 -178°; C11-C15-N16-O17 132°", "delta_e_kcal_per_mol": 1.25}
{"conformer": "4", "shape": "H19-N1-C2-C3 45°; C6-C7-N8-O9 70°; C7-C11-C12-F13 -56°; C11-C15-N16-O17 113°", "delta_e_kcal_per_mol": 2.80}
{"conformer": "5", "shape": "H19-N1-C2-C3 -180°; C6-C7-N8-O9 -138°; C7-C11-C12-F13 73°; C11-C15-N16-O17 137°", "delta_e_kcal_per_mol": 3.65}

**N[C@@H]1CCCC[C@@H]([N+](=O)[O-])[C@H](C(F)F)[C@H]1[N+](=O)[O-]**

{"conformer": "1", "shape": "H19-N1-C2-C3 -165°; C6-C7-N8-O9 85°; C7-C11-C12-F13 174°; C11-C15-N16-O17 115°; hydrogen bond N1-H···O17 2.24 Å", "delta_e_kcal_per_mol": 0.00}
{"conformer": "2", "shape": "H19-N1-C2-C3 69°; C6-C7-N8-O9 101°; C7-C11-C12-F13 50°; C11-C15-N16-O17 62°", "delta_e_kcal_per_mol": 0.37}
{"conformer": "3", "shape": "H19-N1-C2-C3 -169°; C6-C7-N8-O9 80°; C7-C11-C12-F13 -64°; C11-C15-N16-O17 61°", "delta_e_kcal_per_mol": 2.82}
{"conformer": "4", "shape": "H19-N1-C2-C3 -49°; C6-C7-N8-O9 69°; C7-C11-C12-F13 -56°; C11-C15-N16-O17 36°", "delta_e_kcal_per_mol": 3.55}

**N[C@@H]1CCCC[C@H]([N+](=O)[O-])C1**

{"conformer": "1", "shape": "H12-N1-C2-C3 176°; C6-C7-N8-O9 117°", "delta_e_kcal_per_mol": 0.00}
{"conformer": "2", "shape": "H12-N1-C2-C3 62°; C6-C7-N8-O9 122°", "delta_e_kcal_per_mol": 0.82}

**N[C@@H]1CCCC[C@@]1(N)S(N)(=O)=O**

{"conformer": "1", "shape": "H13-N1-C2-C3 -48°; C6-C7-N8-H24 67°; C6-C7-S9-N10 57°; C7-S9-N10-H26 125°; N1 on C2 equatorial; N8 on C7 axial; S9 on C7 equatorial; hydrogen bond N1-H···O11 2.16 Å", "delta_e_kcal_per_mol": 0.00}
{"conformer": "2", "shape": "H13-N1-C2-C3 -56°; C6-C7-N8-H24 -57°; C6-C7-S9-N10 -177°; C7-S9-N10-H26 -50°; N1 on C2 equatorial; N8 on C7 axial; S9 on C7 equatorial; hydrogen bond N10-H···N1 2.10 Å", "delta_e_kcal_per_mol": 0.76}
{"conformer": "3", "shape": "H13-N1-C2-C3 -168°; C6-C7-N8-H24 66°; C6-C7-S9-N10 -179°; C7-S9-N10-H26 102°; N1 on C2 equatorial; N8 on C7 axial; S9 on C7 equatorial", "delta_e_kcal_per_mol": 1.14}
{"conformer": "4", "shape": "H13-N1-C2-C3 171°; C6-C7-N8-H24 -167°; C6-C7-S9-N10 -56°; C7-S9-N10-H26 -92°; N1 on C2 equatorial; N8 on C7 axial; S9 on C7 equatorial; hydrogen bond N1-H···O12 2.20 Å", "delta_e_kcal_per_mol": 3.25}
{"conformer": "5", "shape": "H13-N1-C2-C3 50°; C6-C7-N8-H24 171°; C6-C7-S9-N10 -61°; C7-S9-N10-H26 -117°; N1 on C2 axial; N8 on C7 equatorial; S9 on C7 axial", "delta_e_kcal_per_mol": 3.95}

**N[C@@H]1CCCC[C@]1(N)S(N)(=O)=O**

{"conformer": "1", "shape": "H13-N1-C2-C3 -42°; C6-C7-N8-H24 -162°; C6-C7-S9-N10 167°; C7-S9-N10-H26 -153°; N1 on C2 equatorial; N8 on C7 equatorial; S9 on C7 axial", "delta_e_kcal_per_mol": 0.00}
{"conformer": "2", "shape": "H13-N1-C2-C3 -39°; C6-C7-N8-H24 -61°; C6-C7-S9-N10 -164°; C7-S9-N10-H26 86°; N1 on C2 axial; N8 on C7 axial; S9 on C7 equatorial", "delta_e_kcal_per_mol": 0.03}
{"conformer": "3", "shape": "H13-N1-C2-C3 71°; C6-C7-N8-H24 -58°; C6-C7-S9-N10 70°; C7-S9-N10-H26 -121°; N1 on C2 axial; N8 on C7 axial; S9 on C7 equatorial", "delta_e_kcal_per_mol": 0.31}
{"conformer": "4", "shape": "H13-N1-C2-C3 -178°; C6-C7-N8-H24 -179°; C6-C7-S9-N10 -56°; C7-S9-N10-H26 96°; N1 on C2 axial; N8 on C7 axial; S9 on C7 equatorial", "delta_e_kcal_per_mol": 1.82}
{"conformer": "5", "shape": "H13-N1-C2-C3 -75°; C6-C7-N8-H24 175°; C6-C7-S9-N10 166°; C7-S9-N10-H26 48°; hydrogen bond N10-H···N1 2.16 Å", "delta_e_kcal_per_mol": 2.44}

**N[C@@H]1CCCC[C@@H]1C(=O)CON[C@@H](Cc1cnccn1)OCCO**

{"conformer": "1", "shape": "H25-N1-C2-C3 -52°; C6-C7-C8-O9 24°; C7-C8-C10-O11 175°; C8-C10-O11-N12 -66°; C10-O11-N12-C13 -130°; N1 on C2 equatorial; C8 on C7 axial; hydrogen bond O24-H···O11 1.95 Å", "delta_e_kcal_per_mol": 0.00}
{"conformer": "2", "shape": "H25-N1-C2-C3 -63°; C6-C7-C8-O9 -172°; C7-C8-C10-O11 -57°; C8-C10-O11-N12 -52°; C10-O11-N12-C13 -103°; N1 on C2 axial; C8 on C7 equatorial", "delta_e_kcal_per_mol": 3.52}
{"conformer": "3", "shape": "H25-N1-C2-C3 39°; C6-C7-C8-O9 157°; C7-C8-C10-O11 175°; C8-C10-O11-N12 162°; C10-O11-N12-C13 -115°; N1 on C2 axial; C8 on C7 equatorial", "delta_e_kcal_per_mol": 4.89}
{"conformer": "4", "shape": "H25-N1-C2-C3 -51°; C6-C7-C8-O9 7°; C7-C8-C10-O11 -171°; C8-C10-O11-N12 -169°; C10-O11-N12-C13 -99°; hydrogen bond O24-H···N1 2.19 Å", "delta_e_kcal_per_mol": 6.25}
{"conformer": "5", "shape": "H25-N1-C2-C3 63°; C6-C7-C8-O9 108°; C7-C8-C10-O11 42°; C8-C10-O11-N12 -156°; C10-O11-N12-C13 -160°; N1 on C2 axial; C8 on C7 equatorial", "delta_e_kcal_per_mol": 7.03}